**Enthalpies of homolysis, calculated (isolated molecules, 298.15 K, some bonds left out, ±2 kJ/mol)**

NC(=O)CNC(=O)C(CS)C(F)(F)F

bond: radicals formed; enthalpy of homolysis (kJ/mol)
- C-N: [NH2] + O=[C]CNC(=O)C(CS)C(F)(F)F; 426
- C-C: N[C]=O + [CH2]NC(=O)C(CS)C(F)(F)F; 344
- C-N: [CH2]C(N)=O + [NH]C(=O)C(CS)C(F)(F)F; 405
- C-N: [NH]CC(N)=O + O=[C]C(CS)C(F)(F)F; 414
- C-C: NC(=O)CN[C]=O + FC(F)(F)[CH]CS; 364
- C-C: NC(=O)CNC(=O)[CH]C(F)(F)F + [CH2]S; 349
- C-S: [CH2]C(C(=O)NCC(N)=O)C(F)(F)F + [SH]; 319
- C-C: NC(=O)CNC(=O)[CH]CS + F[C](F)F; 377
- C-F: NC(=O)CNC(=O)C(CS)[C](F)F + [F]; 532
- N-H: [NH]C(=O)CNC(=O)C(CS)C(F)(F)F + [H]; 476
- N-H: NC(=O)C[N]C(=O)C(CS)C(F)(F)F + [H]; 476
- C-H: NC(=O)CNC(=O)[C](CS)C(F)(F)F + [H]; 399
- C-H: NC(=O)CNC(=O)C([CH]S)C(F)(F)F + [H]; 403
- S-H: NC(=O)CNC(=O)C(C[S])C(F)(F)F + [H]; 368

S=C(NCCl)NC1CCC1

- C-N: S=[C]NC1CCC1 + [NH]CCl; 376
- C-N: [NH]C(=S)NC1CCC1 + [CH2]Cl; 334
- C-Cl: [CH2]NC(=S)NC1CCC1 + [Cl]; 322
- C-N: S=[C]NCCl + [NH]C1CCC1; 387
- C-N: [NH]C(=S)NCCl + [CH]1CCC1; 349
- N-H: S=C([N]CCl)NC1CCC1 + [H]; 414
- C-H: S=C(N[CH]Cl)NC1CCC1 + [H]; 395
- N-H: S=C([N]C1CCC1)NCCl + [H]; 403
- C-H: S=C(NCCl)N[C]1CCC1 + [H]; 391
- C-H: S=C(NCCl)NC1[CH]CC1 + [H]; 422
- C-H: S=C(NCCl)NC1C[CH]C1 + [H]; 420

CCC(CN)C(=O)NCC(C)=O

- C-C: [CH3] + [CH2]C(CN)C(=O)NCC(C)=O; 373
- C-C: [CH2]C + CC(=O)CNC(=O)[CH]CN; 352
- C-C: CC[CH]C(=O)NCC(C)=O + [CH2]N; 322
- C-N: [CH2]C(CC)C(=O)NCC(C)=O + [NH2]; 363
- C-C: CC[CH]CN + CC(=O)CN[C]=O; 371
- C-N: CCC([C]=O)CN + CC(=O)C[NH]; 412
- C-N: CCC(CN)C([NH])=O + [CH2]C(C)=O; 383
- C-C: [CH2]NC(=O)C(CC)CN + C[C]=O; 321
- C-C: CCC(CN)C(=O)NC[C]=O + [CH3]; 357
- C-H: [CH2]CC(CN)C(=O)NCC(C)=O + [H]; 425
- C-H: C[CH]C(CN)C(=O)NCC(C)=O + [H]; 409
- C-H: CC[C](CN)C(=O)NCC(C)=O + [H]; 385
- C-H: CCC([CH]N)C(=O)NCC(C)=O + [H]; 386
- N-H: CCC(C[NH])C(=O)NCC(C)=O + [H]; 418
- N-H: CCC(CN)C(=O)[N]CC(C)=O + [H]; 459
- C-H: CCC(CN)C(=O)N[CH]C(C)=O + [H]; 337
- C-H: [CH2]C(=O)CNC(=O)C(CC)CN + [H]; 402

CC(C)c1nc(S)co1

- C-C: [CH3] + C[CH]c1nc(S)co1; 319
- C-C: C[CH]C + Sc1co[c]n1; 466
- C-S: CC(C)c1n[c]co1 + [SH]; 390
- C-H: [CH2]C(C)c1nc(S)co1 + [H]; 429
- C-H: C[C](C)c1nc(S)co1 + [H]; 353
- S-H: CC(C)c1nc([S])co1 + [H]; 327
- C-H: CC(C)c1nc(S)[c]o1 + [H]; 510

COCOC(=O)C(O)C(N)=O

- C-O: [CH3] + NC(=O)C(O)C(=O)OC[O]; 352
- C-O: C[O] + [CH2]OC(=O)C(O)C(N)=O; 382
- C-O: [CH2]OC + NC(=O)C(O)C([O])=O; 388
- C-O: COC[O] + NC(=O)C(O)[C]=O; 411
- C-C: COCO[C]=O + NC(=O)[CH]O; 326
- C-O: COCOC(=O)[CH]C(N)=O + [OH]; 371
- C-C: COCOC(=O)[CH]O + N[C]=O; 307
- C-N: COCOC(=O)C(O)[C]=O + [NH2]; 431
- C-H: [CH2]OCOC(=O)C(O)C(N)=O + [H]; 416
- C-H: CO[CH]OC(=O)C(O)C(N)=O + [H]; 414
- C-H: COCOC(=O)[C](O)C(N)=O + [H]; 353
- O-H: COCOC(=O)C([O])C(N)=O + [H]; 462
- N-H: COCOC(=O)C(O)C([NH])=O + [H]; 489

C#CCC=CCCc1ccccc1

- C-C: [C]#C + [CH2]C=CCCc1ccccc1; 462
- C-C: C#C[CH2] + [CH]=CCCc1ccccc1; 377
- C-C: [CH]=CCC#C + [CH2]Cc1ccccc1; 430
- C-C: C#CCC=C[CH2] + [CH2]c1ccccc1; 266
- C-C: C#CCC=CC[CH2] + [c]1ccccc1; 433
- C-H: [C]#CCC=CCCc1ccccc1 + [H]; 558
- C-H: C#C[CH]C=CCCc1ccccc1 + [H]; 329
- C-H: C#CC[C]=CCCc1ccccc1 + [H]; 460
- C-H: C#CCC=[C]CCc1ccccc1 + [H]; 453
- C-H: C#CCC=C[CH]Cc1ccccc1 + [H]; 362
- C-H: C#CCC=CC[CH]c1ccccc1 + [H]; 372
- C-H: C#CCC=CCCc1[c]cccc1 + [H]; 471
- C-H: C#CCC=CCCc1c[c]ccc1 + [H]; 470
- C-H: C#CCC=CCCc1cc[c]cc1 + [H]; 472